## Reaction thermochemistry, calculated (isolated molecules, 298.15 K, ±2 kJ/mol)

reaction: reaction enthalpy (kJ/mol); ΔG (kJ/mol); log10 K
- CSCNCSC + chlorine, ClCl -> CSCNC(Cl)SC + hydrogen chloride, Cl: -135.8; -132.6; 23.2
- CC(O)CF + methane, C -> 2-propanol, CC(C)O + fluoromethane, CF: 27.3; 21.9; -3.8
- C=NOC(=O)CBr + hydrogen, [H][H] -> CNOC(=O)CBr: -92.9; -58.6; 10.3
- CCCC=CS(C)=O + water, O -> CCCC(O)CS(C)=O: -56.1; -6.0; 1.1